Geometry and vibrations (calculated, gas phase, Å, at the energy minimum):

OC[C@H]1CC[C@H](Cl)[C@H](Cl)[C@@H]1/C=N/c1ncnc2nnsc12, C12H13Cl2N5OS

34
OC[C@H]1CC[C@H](Cl)[C@H](Cl)[C@@H]1/C=N/c1ncnc2nnsc12
N -0.6558 3.1328 -0.0528
H 0.1614 -3.2260 -1.2455
H -2.0228 -1.3246 -0.3099
C 1.4536 4.8131 -0.0423
H -1.2057 0.2065 -1.9373
Cl -1.7636 -1.3362 2.4619
C 0.0255 -3.1972 1.5364
C 1.6838 3.4367 -0.0911
H -0.8616 0.9297 1.1237
H 0.9968 -1.2393 0.0229
C -1.0067 -1.5305 -0.6601
N 3.6674 4.8562 -0.0855
C -0.7508 4.4814 -0.0167
H -1.5629 -3.4264 -1.5031
O 0.5213 -0.8186 -2.4435
N 0.2339 5.3601 -0.0077
H -1.4045 -1.3374 -2.7598
H -0.7365 -4.8374 0.4031
C -0.0061 -0.9985 0.3864
C -0.0819 0.4871 0.5018
Cl -0.0619 -4.0653 3.0919
C 0.5532 2.6051 -0.0847
H 0.9759 -0.1060 -1.9817
C -0.8238 -0.8156 -1.9994
H -1.7565 4.8762 0.0047
C -0.9467 -3.7763 0.5284
C -0.8209 -3.0393 -0.8034
H 1.0495 -3.3349 1.1861
S 3.3556 3.1603 -0.1366
H 0.5631 -1.3301 2.4536
N 2.6188 5.5649 -0.0411
C -0.1661 -1.7012 1.7367
H -1.9590 -3.6857 0.9243
N 0.7339 1.2165 -0.1596

Harmonic vibrations (cm^-1): 12, 33, 43, 76, 81, 98, 126, 144, 166, 176, 187, 206, 210, 252, 268, 294, 305, 327, 340, 401, 446, 470, 497, 510, 518, 523, 548, 558, 584, 594, 615, 665, 705, 711, 749, 804, 809, 816, 847, 877, 907, 917, 936, 981, 984, 998, 1026, 1044, 1067, 1084, 1105, 1110, 1122, 1134, 1167, 1196, 1220, 1231, 1246, 1270, 1273, 1275, 1293, 1317, 1324, 1331, 1339, 1347, 1356, 1375, 1386, 1392, 1395, 1413, 1417, 1427, 1477, 1495, 1503, 1514, 1564, 1596, 1684, 3027, 3035, 3040, 3050, 3059, 3068, 3087, 3093, 3094, 3101, 3114, 3206, 3769
Zero-point energy: 667 kJ/mol
Entropy at 298.15 K (vibrations below 60 cm^-1 counted as 60): 588.0 J/(mol K)
Rotational constants (GHz): 0.472, 0.111, 0.109

OC[C@H]1CC[C@@H](Cl)[C@H](Cl)[C@@H]1/C=N/c1ncnc2nnsc12, C12H13Cl2N5OS

34
OC[C@H]1CC[C@@H](Cl)[C@H](Cl)[C@@H]1/C=N/c1ncnc2nnsc12
H 1.2434 -0.2609 -2.9240
C 1.6233 3.2581 0.5165
N -1.5756 -1.9868 2.3216
N -3.4415 -4.8546 0.1009
N -1.2221 -0.6778 0.3760
H 0.4057 -0.6211 1.6463
C 1.7564 2.0357 -1.6923
H 2.1823 3.8352 1.2473
S -2.6865 -2.9822 -1.4038
C -2.3415 -2.8116 0.2477
H -1.2384 0.0362 -1.6770
O -0.6402 0.2434 -2.4048
H 0.8720 2.5191 -2.1112
H -0.4364 1.6227 -0.2346
H -1.9738 -3.2017 3.9395
H 0.4109 2.2498 1.9796
H 2.4255 1.8126 -2.5244
C 0.6428 -0.2072 -2.0163
H 3.3922 2.5159 -0.3766
N -2.7107 -4.0988 2.2516
H 0.5853 -1.2179 -1.6025
C 0.4117 1.0639 0.1686
C 2.4600 2.9720 -0.7181
H 2.2234 0.2120 -0.6504
C -1.6958 -1.8312 1.0169
H 2.7145 3.9162 -1.1972
C -0.1399 -0.1622 0.8198
Cl 0.2050 4.2797 0.0915
C -2.8247 -3.9303 0.9301
N -3.4442 -4.5058 -1.1166
Cl 2.4804 1.1707 1.9779
C 1.0924 1.9893 1.1735
C -2.0890 -3.1112 2.8687
C 1.3331 0.7289 -1.0243

Harmonic vibrations (cm^-1): 15, 33, 42, 71, 78, 111, 131, 141, 154, 182, 192, 209, 220, 242, 266, 298, 319, 343, 364, 393, 434, 467, 493, 510, 518, 543, 574, 577, 589, 609, 627, 673, 696, 715, 744, 773, 808, 816, 841, 874, 887, 922, 933, 975, 983, 989, 1014, 1047, 1068, 1084, 1106, 1110, 1125, 1145, 1159, 1190, 1221, 1231, 1249, 1258, 1272, 1278, 1291, 1322, 1330, 1331, 1342, 1350, 1368, 1385, 1387, 1392, 1399, 1412, 1417, 1434, 1476, 1484, 1501, 1512, 1564, 1596, 1684, 3017, 3030, 3046, 3048, 3061, 3090, 3090, 3096, 3107, 3108, 3121, 3205, 3741
Zero-point energy: 668 kJ/mol
Entropy at 298.15 K (vibrations below 60 cm^-1 counted as 60): 585.5 J/(mol K)
Rotational constants (GHz): 0.489, 0.125, 0.112

OC[C@H]1CC[C@H](F)OC[C@H]1NO, C7H14FNO3

26
OC[C@H]1CC[C@H](F)OC[C@H]1NO
O 1.4099 2.5984 0.5559
H -1.2855 -1.2818 -1.6992
H 0.0144 -0.1239 -1.8122
H -1.3196 -0.9010 0.8118
H 2.1887 -0.6881 -0.2390
C 0.9356 -0.0339 1.7425
O 1.1184 -1.3875 1.3647
H 0.1481 1.9671 -0.7845
H 2.3291 2.5542 0.2859
H -0.5358 1.4763 1.4329
H 0.9993 -2.3197 -1.7984
H 0.0440 -2.8339 -0.4066
N 0.8101 1.5043 -0.1690
H -2.9985 -0.0443 -0.7005
C -0.4433 -0.8565 -1.1496
H -2.7045 2.1464 -1.4382
C 0.0149 0.7586 0.8120
C 0.5494 -1.9817 -0.8647
O -1.9161 1.6486 -1.2190
F 2.5500 -2.6071 0.1886
H 1.8979 0.4785 1.8155
C -1.0055 -0.1417 0.0895
C 1.6435 -1.5754 0.0905
H -2.6837 1.0915 0.6268
C -2.2583 0.6374 -0.2723
H 0.4977 -0.0848 2.7367

Harmonic vibrations (cm^-1): 76, 89, 119, 159, 192, 210, 244, 249, 260, 297, 331, 337, 349, 392, 448, 490, 500, 570, 673, 683, 824, 868, 880, 914, 928, 977, 987, 1018, 1046, 1062, 1087, 1102, 1119, 1133, 1166, 1178, 1196, 1204, 1250, 1259, 1274, 1294, 1328, 1337, 1350, 1359, 1380, 1406, 1410, 1416, 1423, 1441, 1450, 1484, 1499, 1504, 1518, 1529, 2988, 3008, 3041, 3042, 3044, 3051, 3054, 3063, 3098, 3114, 3118, 3487, 3837, 3860
Zero-point energy: 587 kJ/mol
Entropy at 298.15 K (vibrations below 60 cm^-1 counted as 60): 445.6 J/(mol K)
Rotational constants (GHz): 1.295, 0.696, 0.550

OC[C@H]1CC[C@H](F)OC[C@@H]1NO, C7H14FNO3

26
OC[C@H]1CC[C@H](F)OC[C@@H]1NO
C -0.2687 -0.2022 -0.7986
H 1.3032 -1.7014 0.7537
C 2.2192 0.1108 1.4193
C -0.8291 0.6342 0.3667
H -0.6363 1.0757 2.4369
C -0.7448 0.3379 -2.1392
O -2.3825 -1.0235 0.9583
H 1.5127 -0.8662 -1.7612
H 1.6756 0.7218 -1.0438
C 1.9292 -0.9107 0.3390
H -0.3414 -0.2867 -2.9408
H -2.8341 -0.9957 1.8037
N -2.2474 0.3819 0.6392
F 2.4785 -0.5817 2.5983
H 2.8766 -1.3728 0.0637
H 3.1122 0.6950 1.2023
H -0.3569 1.3543 -2.2714
H -2.4338 0.6537 -3.0673
C -0.0983 0.4905 1.6942
H -0.6496 -1.2200 -0.6801
H -0.0784 -0.5447 2.0302
H -2.7367 0.4570 -0.2451
O -2.1687 0.3468 -2.1995
O 1.2188 1.0293 1.6264
C 1.2613 -0.2771 -0.8775
H -0.7806 1.6939 0.0928

Harmonic vibrations (cm^-1): 52, 81, 122, 124, 179, 236, 253, 258, 273, 295, 327, 336, 380, 399, 423, 499, 552, 564, 620, 641, 787, 843, 870, 922, 964, 984, 1005, 1026, 1042, 1054, 1072, 1087, 1107, 1133, 1173, 1181, 1209, 1225, 1258, 1265, 1287, 1304, 1326, 1329, 1340, 1355, 1365, 1389, 1399, 1414, 1421, 1436, 1460, 1494, 1497, 1521, 1527, 1533, 2994, 3023, 3023, 3040, 3054, 3060, 3075, 3079, 3091, 3112, 3132, 3519, 3841, 3860
Zero-point energy: 587 kJ/mol
Entropy at 298.15 K (vibrations below 60 cm^-1 counted as 60): 449.0 J/(mol K)
Rotational constants (GHz): 1.498, 0.623, 0.510

OC[C@H]1CC[C@@H](F)OC[C@H]1NO, C7H14FNO3

26
OC[C@H]1CC[C@@H](F)OC[C@H]1NO
H 1.1391 -0.8226 3.4554
H -2.0281 0.7222 -2.3201
H 1.6447 -2.0583 -1.7528
H 1.3557 0.2635 -1.3396
H 1.9277 0.3954 0.9510
C -1.2541 0.8250 -1.5593
H 2.5346 -1.6184 -0.2943
H 0.6799 -2.4693 0.8345
H -0.5536 -1.1076 -2.1680
C -0.6187 -0.5273 -1.2464
C 1.5298 -1.7463 -0.7148
H -1.2639 -1.1008 -0.5801
H 0.4627 2.2512 -0.0056
N 0.3598 -0.6870 1.7305
H -2.1986 2.5186 -0.5906
H -0.6553 -0.6202 1.6935
O -1.2500 1.4005 0.8358
O 0.6668 -0.1128 3.0157
F -3.1160 0.8200 -0.1337
C 0.7957 -0.4068 -0.6756
O 0.8405 -2.7919 -0.0618
C 0.1593 1.5858 0.8061
C -1.9348 1.4787 -0.3758
H 0.4111 2.0604 1.7511
C 0.8735 0.2384 0.7125
H -0.5076 1.5098 -1.9676

Harmonic vibrations (cm^-1): 43, 76, 116, 143, 185, 230, 238, 266, 295, 305, 319, 362, 395, 429, 480, 508, 644, 661, 700, 722, 792, 862, 877, 914, 924, 939, 977, 1002, 1016, 1054, 1075, 1096, 1112, 1136, 1159, 1178, 1197, 1221, 1251, 1276, 1302, 1308, 1329, 1354, 1369, 1380, 1392, 1396, 1402, 1412, 1420, 1424, 1466, 1484, 1493, 1509, 1514, 1517, 2987, 3000, 3027, 3041, 3050, 3053, 3058, 3082, 3096, 3100, 3127, 3453, 3708, 3837
Zero-point energy: 588 kJ/mol
Entropy at 298.15 K (vibrations below 60 cm^-1 counted as 60): 443.9 J/(mol K)
Rotational constants (GHz): 1.192, 0.766, 0.580

OC[C@H]1CC[C@@H](F)OC[C@@H]1NO, C7H14FNO3

26
OC[C@H]1CC[C@@H](F)OC[C@@H]1NO
F -1.6564 -1.4611 -2.8984
H 2.0432 1.2061 1.9962
O 1.9318 0.4005 2.5140
O 1.2779 2.8941 -0.6743
H 1.3188 3.6056 -0.0320
H -0.6184 1.4685 0.2316
C 0.2380 0.8769 -0.1021
H 0.8674 1.0760 -2.1626
H -2.1732 -0.2700 -0.7616
O 0.2708 -0.8248 -1.9051
N 1.4166 1.7196 0.1454
H 2.2194 1.2467 -0.2646
H -1.6160 -0.8520 1.5155
C -0.8609 -1.5983 -1.7647
C -0.9392 -1.2224 0.7407
C 0.0883 0.5570 -1.6106
C 0.3450 -0.3761 0.7748
H -0.5198 -2.6323 -1.7483
H 0.4776 -0.9459 2.8340
H -0.8675 0.9012 -2.0035
C -1.7143 -1.2410 -0.5715
H 1.1798 -0.9761 0.4071
H -2.5306 -1.9603 -0.5142
H -0.6769 -2.2417 1.0298
C 0.6203 -0.0419 2.2416
H -0.1217 0.6917 2.5827

Harmonic vibrations (cm^-1): 41, 70, 134, 158, 177, 208, 243, 248, 290, 302, 326, 368, 422, 458, 499, 518, 587, 617, 639, 651, 816, 850, 868, 918, 939, 979, 1004, 1018, 1041, 1050, 1081, 1093, 1116, 1127, 1166, 1174, 1205, 1231, 1253, 1275, 1297, 1314, 1318, 1333, 1356, 1384, 1388, 1395, 1402, 1409, 1420, 1440, 1459, 1491, 1492, 1501, 1510, 1526, 2981, 3027, 3040, 3057, 3063, 3073, 3078, 3084, 3094, 3114, 3132, 3444, 3742, 3838
Zero-point energy: 588 kJ/mol
Entropy at 298.15 K (vibrations below 60 cm^-1 counted as 60): 444.9 J/(mol K)
Rotational constants (GHz): 1.361, 0.647, 0.484